## Calculated conformers (isolated molecules, atoms numbered as in the SMILES, hydrogens last, ±0.4 kJ/mol)

### Cc1ccc(CC(=O)/C=C\[C@@H]2CO2)cc1

conformer,shape,energy above the lowest (kJ/mol)
1,C4-C5-C6-C7 -61°; C5-C6-C7-O8 111°; C6-C7-C9-C10 -166°; C9-C10-C11-C12 -139°,0.00
2,C4-C5-C6-C7 114°; C5-C6-C7-O8 108°; C6-C7-C9-C10 -166°; C9-C10-C11-C12 -140°,0.03
3,C4-C5-C6-C7 118°; C5-C6-C7-O8 110°; C6-C7-C9-C10 -166°; C9-C10-C11-C12 -137°,0.07
4,C4-C5-C6-C7 69°; C5-C6-C7-O8 -116°; C6-C7-C9-C10 -168°; C9-C10-C11-C12 -138°,0.78
5,C4-C5-C6-C7 -104°; C5-C6-C7-O8 -6°; C6-C7-C9-C10 -165°; C9-C10-C11-C12 -138°,5.19

### CCC(=O)C(=O)CS

conformer,shape,energy above the lowest (kJ/mol)
1,C1-C2-C3-O4 -1°; C2-C3-C5-O6 9°; C3-C5-C7-S8 72°; C5-C7-S8-H16 -78°,0.00
2,C1-C2-C3-O4 -106°; C2-C3-C5-O6 15°; C3-C5-C7-S8 71°; C5-C7-S8-H16 -78°,2.69
3,C1-C2-C3-O4 0°; C2-C3-C5-O6 0°; C3-C5-C7-S8 169°; C5-C7-S8-H16 26°,3.73
4,C1-C2-C3-O4 95°; C2-C3-C5-O6 4°; C3-C5-C7-S8 74°; C5-C7-S8-H16 -77°,4.20
5,C1-C2-C3-O4 -102°; C2-C3-C5-O6 6°; C3-C5-C7-S8 167°; C5-C7-S8-H16 30°,7.53

### C(#CC1CCCC1)c1cnon1

conformer,shape,energy above the lowest (kJ/mol)
1,differs in other angles,0.00
2,differs in other angles,0.21
3,differs in other angles,0.84

### CCc1cccc(C(=O)OCS)c1

conformer,shape,energy above the lowest (kJ/mol)
1,C1-C2-C3-C4 91°; C6-C7-C8-O9 -178°; C7-C8-O10-C11 -179°; C8-O10-C11-S12 78°; O10-C11-S12-H24 -79°,0.00
2,C1-C2-C3-C4 91°; C6-C7-C8-O9 -2°; C7-C8-O10-C11 178°; C8-O10-C11-S12 -77°; O10-C11-S12-H24 79°,0.20
3,C1-C2-C3-C4 92°; C6-C7-C8-O9 2°; C7-C8-O10-C11 -179°; C8-O10-C11-S12 78°; O10-C11-S12-H24 -79°,0.25
4,C1-C2-C3-C4 27°; C6-C7-C8-O9 3°; C7-C8-O10-C11 -179°; C8-O10-C11-S12 78°; O10-C11-S12-H24 -79°,4.01